Reaction energies, computed (isolated molecules, 298.15 K, ±0.7 kcal/mol):

| reaction | type | reaction enthalpy (kcal/mol) |
| --- | --- | --- |
| CC(=O)CC=CC(=O)CCO + CO = COC(C)(O)CC=CC(=O)CCO | addition of methanol to the carbonyl group | -8.9 |
| CC(=O)CC=CC(=O)CCO + O = CC(O)(O)CC=CC(=O)CCO | hydration of the carbonyl group | -6.8 |
| CC(=O)CC=CC(=O)CCO + BrBr = CC(=O)CC(Br)C(Br)C(=O)CCO | addition of bromine to the C=C bond | -25.0 |
| CC(=O)CC=CC(=O)CCO = CC(=O)CC=CC(=O)CC=O + [H][H] | loss of hydrogen from the alcohol | 20.8 |